# Conformers (computed, gas phase, atoms numbered as in the SMILES, hydrogens last, ±0.4 kJ/mol)

## Cl/C=C\C=C\Cc1ccccc1

| conformer | shape | ΔE (kJ/mol) |
| --- | --- | --- |
| 1 | C2-C3-C4-C5 -180°; C4-C5-C6-C7 0°; C5-C6-C7-C8 -89° | 0.0 |
| 2 | C2-C3-C4-C5 179°; C4-C5-C6-C7 117°; C5-C6-C7-C8 -67° | 0.4 |
| 3 | C2-C3-C4-C5 -26°; C4-C5-C6-C7 -1°; C5-C6-C7-C8 -86° | 15.4 |
| 4 | C2-C3-C4-C5 -29°; C4-C5-C6-C7 -118°; C5-C6-C7-C8 -122° | 16.2 |
| 5 | C2-C3-C4-C5 -22°; C4-C5-C6-C7 120°; C5-C6-C7-C8 121° | 16.3 |

## Cl/C=C\C=C/Cl

| conformer | shape | ΔE (kJ/mol) |
| --- | --- | --- |
| 1 | C2-C3-C4-C5 179° | 0.0 |
| 2 | C2-C3-C4-C5 -59° | 21.7 |